Isomers, computed (isolated molecules, 298.15 K)

C15H17N3OS (±4 kJ/mol)

isomer: ΔH relative to the lowest isomer listed (kJ/mol)
- CSc1cc(N)ccc1CNc1ccccc1C(N)=O: 0
- O=C(N[C@H]1CSCCCN1)c1ccc2ncccc2c1: 34
- CC(=O)c1cc(CNc2snc3c2CCC3)c(C)cn1: 101
- N#C[C@H]1CC[C@H](C(=O)c2cccnn2)[C@H]2SCCC[C@H]21: 162
- C#Cc1ccc(N(C)COc2cnc(C(C)C)s2)nc1: 306

C11H15NO (±1 kJ/mol)

- Cc1ccc(C/N=C/CCO)cc1: 0
- Cc1ccc(C/N=C\CCO)cc1: 22

C11H14F3N3O4S3 (±1.4 kJ/mol)

- COC(=O)n1nnc2c1C[C@H](SC(F)(F)F)[C@@H](S)[C@@H](S(C)(=O)=O)C2: 0
- COC(=O)n1nnc2c1C[C@H](SC(F)(F)F)[C@H](S)[C@@H](S(C)(=O)=O)C2: 5
- COC(=O)n1nnc2c1C[C@H](SC(F)(F)F)[C@H](S)[C@H](S(C)(=O)=O)C2: 6
- COC(=O)n1nnc2c1C[C@H](SC(F)(F)F)[C@@H](S)[C@H](S(C)(=O)=O)C2: 15

C14H17F3N4O2 (±4 kJ/mol)

- O=C(Nc1ccnc(OC(F)(F)F)c1)N[C@H]1C[C@H]2NCCC[C@H]21: 0
- CCO[C@H](Nc1ccc(C(F)F)cc1F)c1nc(N(C)C)no1: 198
- CO/C=C/c1nn(C(F)(F)F)cc1C#CN(C)[C@H](O)N1CCC1: 426

C13H28BN2O2P (±1.2 kJ/mol)

- CP(C)[C@]1(B(O)O)CCC[C@@H]1CN[C@@H]1CCCCN1: 0
- CP(C)[C@]1(B(O)O)CCC[C@H]1CN[C@H]1CCCCN1: 4
- CP(C)[C@]1(B(O)O)CCC[C@@H]1CN[C@H]1CCCCN1: 31
- CP(C)[C@]1(B(O)O)CCC[C@H]1CN[C@@H]1CCCCN1: 33

C12H13F3OS (±1.1 kJ/mol)

- C=C[C@@H](C[C@@H](C=C)OC(F)(F)F)c1cccs1: 0
- C=C[C@H](C[C@@H](C=C)c1cccs1)OC(F)(F)F: 1

C18H18F2N2S (±4 kJ/mol)

- FC(F)[C@H]1Cc2cncc(CSc3ccc4c(n3)CCC4)c2C1: 0
- C=Cc1cc([C@](C)(CC#N)CC(F)F)cc2cc(SC)cnc12: 78

C10H16O3 (±1 kJ/mol)

- CC(C)(C)[C@H]1COC(=O)[C@@H]1[C@H]1CO1: 0
- CC(C)(C)[C@H]1COC(=O)[C@@H]1[C@@H]1CO1: 1
- CC(C)(C)[C@H]1COC(=O)[C@H]1[C@@H]1CO1: 12
- CC(C)(C)[C@H]1COC(=O)[C@H]1[C@H]1CO1: 14